# Conformers, computed (isolated molecules, atoms numbered as in the SMILES, hydrogens last, ±0.1 kcal/mol)

## O=C(O)/C=C/C(=O)CCCO

| conformer | shape | energy above the lowest (kcal/mol) |
| --- | --- | --- |
| 1 | O1-C2-O3-H12 0°; O1-C2-C4-C5 1°; C4-C5-C6-O7 1°; C5-C6-C8-C9 175°; C6-C8-C9-C10 -71° | 0.00 |
| 2 | O1-C2-O3-H12 0°; O1-C2-C4-C5 -1°; C4-C5-C6-O7 174°; C5-C6-C8-C9 91°; C6-C8-C9-C10 51°; hydrogen bond O11-H···O7 2.17 Å | 0.03 |
| 3 | O1-C2-O3-H12 0°; O1-C2-C4-C5 2°; C4-C5-C6-O7 -180°; C5-C6-C8-C9 174°; C6-C8-C9-C10 -71° | 0.15 |
| 4 | O1-C2-O3-H12 0°; O1-C2-C4-C5 0°; C4-C5-C6-O7 -1°; C5-C6-C8-C9 -173°; C6-C8-C9-C10 -68°; hydrogen bond O11-H···O7 1.90 Å | 0.21 |
| 5 | O1-C2-O3-H12 0°; O1-C2-C4-C5 0°; C4-C5-C6-O7 -1°; C5-C6-C8-C9 -180°; C6-C8-C9-C10 -178° | 0.63 |

## C#CC[P@@](OC(=O)c1nnon1)[C@@H](S)[C@@H](C)[Si](C)(C)C

| conformer | shape | energy above the lowest (kcal/mol) |
| --- | --- | --- |
| 1 | C2-C3-P4-O5 -65°; C3-P4-O5-C6 -161°; P4-O5-C6-O7 -10°; O5-C6-C8-N9 177°; C3-P4-C13-S14 70° | 0.00 |
| 2 | C2-C3-P4-O5 52°; C3-P4-O5-C6 48°; P4-O5-C6-O7 8°; O5-C6-C8-N9 180°; C3-P4-C13-S14 80° | 1.47 |
| 3 | C2-C3-P4-O5 71°; C3-P4-O5-C6 -171°; P4-O5-C6-O7 -9°; O5-C6-C8-N9 -177°; C3-P4-C13-S14 -36° | 2.16 |
| 4 | C2-C3-P4-O5 76°; C3-P4-O5-C6 -178°; P4-O5-C6-O7 -8°; O5-C6-C8-N9 -4°; C3-P4-C13-S14 -36° | 3.19 |

## C#CC[P@@](OC(=O)c1nnon1)[C@@H](S)[C@H](C)[Si](C)(C)C

| conformer | shape | energy above the lowest (kcal/mol) |
| --- | --- | --- |
| 1 | C2-C3-P4-O5 -55°; C3-P4-O5-C6 -74°; P4-O5-C6-O7 9°; O5-C6-C8-N9 -174°; C3-P4-C13-S14 67° | 0.00 |
| 2 | C2-C3-P4-O5 -64°; C3-P4-O5-C6 -161°; P4-O5-C6-O7 -8°; O5-C6-C8-N9 -180°; C3-P4-C13-S14 69° | 0.97 |
| 3 | C2-C3-P4-O5 50°; C3-P4-O5-C6 48°; P4-O5-C6-O7 10°; O5-C6-C8-N9 -178°; C3-P4-C13-S14 76° | 1.53 |
| 4 | C2-C3-P4-O5 67°; C3-P4-O5-C6 -112°; P4-O5-C6-O7 4°; O5-C6-C8-N9 8°; C3-P4-C13-S14 75° | 2.80 |
| 5 | C2-C3-P4-O5 49°; C3-P4-O5-C6 47°; P4-O5-C6-O7 10°; O5-C6-C8-N9 2°; C3-P4-C13-S14 76° | 3.33 |

## C#CC[P@@](OC(=O)c1nnon1)[C@H](S)[C@@H](C)[Si](C)(C)C

| conformer | shape | energy above the lowest (kcal/mol) |
| --- | --- | --- |
| 1 | C2-C3-P4-O5 -50°; C3-P4-O5-C6 -75°; P4-O5-C6-O7 7°; O5-C6-C8-N9 -178°; C3-P4-C13-S14 -172° | 0.00 |
| 2 | C2-C3-P4-O5 -166°; C3-P4-O5-C6 -76°; P4-O5-C6-O7 8°; O5-C6-C8-N9 -2°; C3-P4-C13-S14 -57° | 0.18 |
| 3 | C2-C3-P4-O5 -169°; C3-P4-O5-C6 -77°; P4-O5-C6-O7 6°; O5-C6-C8-N9 177°; C3-P4-C13-S14 -57° | 1.35 |
| 4 | C2-C3-P4-O5 176°; C3-P4-O5-C6 -151°; P4-O5-C6-O7 4°; O5-C6-C8-N9 -178°; C3-P4-C13-S14 -160° | 2.08 |
| 5 | C2-C3-P4-O5 -48°; C3-P4-O5-C6 -74°; P4-O5-C6-O7 9°; O5-C6-C8-N9 -175°; C3-P4-C13-S14 -164° | 2.13 |